Calculated bonds broken and formed (isolated molecules, 298.15 K, bond dissociation enthalpies in kJ/mol, ±1.8 kJ/mol)

CC(=O)C1=CCC1 + [H][H] -> C + O=CC1=CCC1
Broken: C-C in CC(=O)C1=CCC1 356.0, H-H in [H][H] 435.4
Formed: C-H in C 438.0, C-H in O=CC1=CCC1 376.5
ΔH = 791.4 - 814.5 = -23.1 kJ/mol